Computed positions (Å), relaxed molecules. Atoms in the order of the SMILES, hydrogens last

29
C12H14O2S
C -1.812 -0.384 2.563
C -0.672 -1.076 2.605
O 0.374 -1.031 1.738
C 0.195 -0.224 0.575
C -0.622 -1.012 -0.418
C -1.625 -0.613 -1.202
S -2.291 1.022 -1.349
C -3.974 0.562 -0.903
O -1.786 1.879 -0.248
C 1.554 0.055 -0.018
C 2.601 -0.855 0.101
C 3.826 -0.586 -0.500
C 4.008 0.585 -1.227
C 2.962 1.495 -1.346
C 1.738 1.231 -0.743
H -2.048 0.342 1.801
H -2.520 -0.542 3.362
H -0.459 -1.778 3.398
H -0.283 0.715 0.831
H -0.301 -2.045 -0.508
H -2.071 -1.299 -1.912
H -4.360 -0.149 -1.630
H -4.558 1.478 -0.928
H -3.963 0.137 0.097
H 2.461 -1.758 0.678
H 4.640 -1.291 -0.399
H 4.961 0.791 -1.693
H 3.101 2.412 -1.901
H 0.921 1.938 -0.823

SMILES: C=CO[C@H](/C=C\[S@@](C)=O)c1ccccc1

---

27
C10H12N2O3
C 4.521 1.063 1.983
O 3.921 1.187 0.688
C 2.582 1.179 0.702
O 1.912 1.073 1.706
N 2.109 1.307 -0.572
C 0.771 1.321 -1.015
O 0.556 1.394 -2.210
N -0.161 1.268 -0.049
C -1.570 1.165 -0.384
C -2.045 -0.262 -0.481
C -2.825 -0.823 0.526
C -3.236 -2.150 0.448
C -2.866 -2.927 -0.642
C -2.089 -2.372 -1.656
C -1.681 -1.047 -1.578
H 4.222 1.893 2.617
H 5.589 1.081 1.806
H 4.223 0.128 2.448
H 2.781 1.368 -1.317
H 0.161 1.114 0.897
H -1.712 1.678 -1.333
H -2.136 1.695 0.380
H -3.113 -0.218 1.376
H -3.842 -2.574 1.237
H -3.184 -3.959 -0.704
H -1.805 -2.973 -2.508
H -1.078 -0.610 -2.362

SMILES: COC(=O)NC(=O)NCc1ccccc1

---

26
C11H12OS2
C -1.593 -3.032 0.098
C -1.607 -2.494 -1.120
C -0.413 -2.008 -1.894
S 1.135 -1.880 -0.954
C 0.737 -0.576 0.140
C 1.636 0.352 0.503
C 1.409 1.382 1.496
C 2.278 2.387 1.844
C 1.756 3.260 2.836
C 0.498 2.905 3.227
S -0.056 1.509 2.401
C -0.667 -0.701 -2.611
C -1.599 0.298 -2.100
O -1.952 -0.538 -3.211
H -2.509 -3.375 0.554
H -0.674 -3.149 0.655
H -2.544 -2.395 -1.656
H -0.169 -2.754 -2.657
H -0.257 -0.598 0.572
H 2.615 0.357 0.038
H 3.256 2.490 1.396
H 2.288 4.107 3.239
H -0.132 3.383 3.959
H 0.159 -0.362 -3.227
H -1.448 1.341 -2.343
H -2.147 0.091 -1.189

SMILES: C=C[C@H](S/C=C/c1cccs1)[C@@H]1CO1

---

29
C12H13F3O
C 1.396 -3.742 1.259
C 0.194 -2.809 1.322
C -0.134 -2.450 2.767
C 0.467 -1.558 0.496
C -0.757 -0.709 0.231
O -1.873 -1.082 0.532
C -0.570 0.617 -0.448
C -1.701 1.403 -0.677
C -1.584 2.634 -1.301
C -0.329 3.086 -1.701
C -0.213 4.402 -2.412
F -1.099 5.293 -1.958
F 1.003 4.941 -2.275
F -0.435 4.269 -3.728
C 0.804 2.312 -1.484
C 0.680 1.078 -0.857
H 1.615 -4.044 0.235
H 2.286 -3.254 1.663
H 1.218 -4.642 1.846
H -0.671 -3.315 0.888
H -0.325 -3.349 3.353
H 0.708 -1.927 3.226
H -1.013 -1.812 2.827
H 1.226 -0.944 0.989
H 0.885 -1.826 -0.480
H -2.662 1.030 -0.354
H -2.457 3.246 -1.473
H 1.772 2.672 -1.796
H 1.565 0.483 -0.689

SMILES: CC(C)CC(=O)c1ccc(C(F)(F)F)cc1